Electron affinities of radicals, calculated (isolated molecules, 298.15 K, ±3 kJ/mol):

{"radical": "O=C[CH]OC(=O)C(O)Cc1ccccc1", "anion": "O=C[CH-]OC(=O)C(O)Cc1ccccc1", "electron_affinity_kj_per_mol": 234.3}
{"radical": "O=CCOC(=O)[C](O)Cc1ccccc1", "anion": "O=CCOC(=O)[C-](O)Cc1ccccc1", "electron_affinity_kj_per_mol": 168.2}
{"radical": "[O]C(Cc1ccccc1)C(=O)OCC=O", "anion": "O=CCOC(=O)C([O-])Cc1ccccc1", "electron_affinity_kj_per_mol": 275.1}